**Bond dissociation enthalpies (computed, gas phase, 298.15 K, some bonds left out, machine-learned potential, ±0.6 kcal/mol)**

O=C(Cl)Cc1cccs1:

bond: radicals formed; bond dissociation enthalpy (kcal/mol)
C-Cl: O=[C]Cc1cccs1 + [Cl] (chlorine atom); 84.0
C-C: O=[C]Cl + [CH2]c1cccs1; 70.4
C-C: [CH2]C(=O)Cl + [c]1cccs1; 101.9
C-H: O=C(Cl)[CH]c1cccs1 + [H] (hydrogen atom); 78.0
C-H: O=C(Cl)Cc1[c]ccs1 + [H] (hydrogen atom); 115.6
C-H: O=C(Cl)Cc1c[c]cs1 + [H] (hydrogen atom); 115.8
C-H: O=C(Cl)Cc1cc[c]s1 + [H] (hydrogen atom); 117.9

CN(Cc1ccc([N+](=O)[O-])cc1)C(=O)CCCO:

C-N: [CH3] (methyl radical) + O=C(CCCO)[N]Cc1ccc([N+](=O)[O-])cc1; 90.5
C-C: [CH2]N(C)C(=O)CCCO + O=[N+]([O-])c1cc[c]cc1; 97.5
C-N: C[N]Cc1ccc([N+](=O)[O-])cc1 + O=[C]CCCO; 93.4
C-C: CN([C]=O)Cc1ccc([N+](=O)[O-])cc1 + [CH2]CCO; 89.6
C-C: [CH2]C(=O)N(C)Cc1ccc([N+](=O)[O-])cc1 + [CH2]CO; 89.9
C-C: [CH2]CC(=O)N(C)Cc1ccc([N+](=O)[O-])cc1 + [CH2]O; 89.8
C-O: [CH2]CCC(=O)N(C)Cc1ccc([N+](=O)[O-])cc1 + [OH] (hydroxyl radical); 97.3
C-H: [CH2]N(Cc1ccc([N+](=O)[O-])cc1)C(=O)CCCO + [H] (hydrogen atom); 93.2
C-H: CN([CH]c1ccc([N+](=O)[O-])cc1)C(=O)CCCO + [H] (hydrogen atom); 87.3
C-H: CN(Cc1[c]cc([N+](=O)[O-])cc1)C(=O)CCCO + [H] (hydrogen atom); 114.9
C-H: CN(Cc1c[c]c([N+](=O)[O-])cc1)C(=O)CCCO + [H] (hydrogen atom); 115.6
C-H: CN(Cc1ccc([N+](=O)[O-])cc1)C(=O)[CH]CCO + [H] (hydrogen atom); 94.7
C-H: CN(Cc1ccc([N+](=O)[O-])cc1)C(=O)C[CH]CO + [H] (hydrogen atom); 100.2
C-H: CN(Cc1ccc([N+](=O)[O-])cc1)C(=O)CC[CH]O + [H] (hydrogen atom); 93.3
O-H: CN(Cc1ccc([N+](=O)[O-])cc1)C(=O)CCC[O] + [H] (hydrogen atom); 107.0

CCc1cccc(C(C)(C)C)c1C1CC1:

C-C: [CH3] (methyl radical) + [CH2]c1cccc(C(C)(C)C)c1C1CC1; 76.3
C-C: [CH2]C (ethyl radical) + CC(C)(C)c1ccc[c]c1C1CC1; 94.3
C-C: CCc1ccc[c]c1C1CC1 + C[C](C)C (tert-butyl radical); 86.2
C-C: CCc1cccc([C](C)C)c1C1CC1 + [CH3] (methyl radical); 70.5
C-C: CCc1[c]c(C(C)(C)C)ccc1 + [CH]1CC1; 98.9
C-H: [CH2]Cc1cccc(C(C)(C)C)c1C1CC1 + [H] (hydrogen atom); 101.0
C-H: C[CH]c1cccc(C(C)(C)C)c1C1CC1 + [H] (hydrogen atom); 86.8
C-H: CCc1[c]ccc(C(C)(C)C)c1C1CC1 + [H] (hydrogen atom); 111.9
C-H: CCc1c[c]cc(C(C)(C)C)c1C1CC1 + [H] (hydrogen atom); 112.3
C-H: CCc1cc[c]c(C(C)(C)C)c1C1CC1 + [H] (hydrogen atom); 109.0
C-H: [CH2]C(C)(C)c1cccc(CC)c1C1CC1 + [H] (hydrogen atom); 99.6
C-H: CCc1cccc(C(C)(C)C)c1[C]1CC1 + [H] (hydrogen atom); 93.1
C-H: CCc1cccc(C(C)(C)C)c1C1[CH]C1 + [H] (hydrogen atom); 106.8

FC(F)(F)c1cccc(NCc2ccccc2)c1:

C-F: [F] (fluorine atom) + F[C](F)c1cccc(NCc2ccccc2)c1; 119.6
C-C: F[C](F)F + [c]1cccc(NCc2ccccc2)c1; 111.0
C-N: FC(F)(F)c1c[c]ccc1 + [NH]Cc1ccccc1; 102.5
C-N: [NH]c1cccc(C(F)(F)F)c1 + [CH2]c1ccccc1 (benzyl radical); 62.8
C-C: [CH2]Nc1cccc(C(F)(F)F)c1 + [c]1ccccc1 (phenyl radical); 94.4
C-H: FC(F)(F)c1[c]ccc(NCc2ccccc2)c1 + [H] (hydrogen atom); 115.2
C-H: FC(F)(F)c1c[c]cc(NCc2ccccc2)c1 + [H] (hydrogen atom); 113.0
C-H: FC(F)(F)c1cc[c]c(NCc2ccccc2)c1 + [H] (hydrogen atom); 113.3
N-H: FC(F)(F)c1cccc([N]Cc2ccccc2)c1 + [H] (hydrogen atom); 90.7
C-H: FC(F)(F)c1cccc(N[CH]c2ccccc2)c1 + [H] (hydrogen atom); 80.9
C-H: FC(F)(F)c1cccc(NCc2[c]cccc2)c1 + [H] (hydrogen atom); 112.6
C-H: FC(F)(F)c1cccc(NCc2c[c]ccc2)c1 + [H] (hydrogen atom); 112.5
C-H: FC(F)(F)c1cccc(NCc2cc[c]cc2)c1 + [H] (hydrogen atom); 113.0
C-H: FC(F)(F)c1[c]c(NCc2ccccc2)ccc1 + [H] (hydrogen atom); 113.9

CC(=O)c1ccc2cc(Cl)oc2c1:

C-C: [CH3] (methyl radical) + O=[C]c1ccc2cc(Cl)oc2c1; 85.0
C-C: C[C]=O (acetyl radical) + Clc1cc2cc[c]cc2o1; 98.6
C-Cl: CC(=O)c1ccc2c[c]oc2c1 + [Cl] (chlorine atom); 101.2
C-H: [CH2]C(=O)c1ccc2cc(Cl)oc2c1 + [H] (hydrogen atom); 96.8
C-H: CC(=O)c1[c]cc2cc(Cl)oc2c1 + [H] (hydrogen atom); 112.4
C-H: CC(=O)c1c[c]c2cc(Cl)oc2c1 + [H] (hydrogen atom); 113.7
C-H: CC(=O)c1ccc2[c]c(Cl)oc2c1 + [H] (hydrogen atom); 121.6
C-H: CC(=O)c1[c]c2oc(Cl)cc2cc1 + [H] (hydrogen atom); 114.4

COC(=O)CC(C)(C)C(C)=O:

C-O: [CH3] (methyl radical) + CC(=O)C(C)(C)CC([O])=O; 88.7
C-O: C[O] (methoxy radical) + CC(=O)C(C)(C)C[C]=O; 101.0
C-C: CO[C]=O + [CH2]C(C)(C)C(C)=O; 94.9
C-C: [CH2]C(=O)OC + C[C](C)C(C)=O; 75.0
C-C: COC(=O)C[C](C)C(C)=O + [CH3] (methyl radical); 79.5
C-C: COC(=O)C[C](C)C + C[C]=O (acetyl radical); 80.7
C-C: COC(=O)CC(C)(C)[C]=O + [CH3] (methyl radical); 84.6
C-H: [CH2]OC(=O)CC(C)(C)C(C)=O + [H] (hydrogen atom); 99.6
C-H: COC(=O)[CH]C(C)(C)C(C)=O + [H] (hydrogen atom); 96.5
C-H: [CH2]C(C)(CC(=O)OC)C(C)=O + [H] (hydrogen atom); 101.4
C-H: [CH2]C(=O)C(C)(C)CC(=O)OC + [H] (hydrogen atom); 96.7

CCC(=O)OC(=O)CCF:

C-C: [CH3] (methyl radical) + [CH2]C(=O)OC(=O)CCF; 86.2
C-C: [CH2]C (ethyl radical) + O=[C]OC(=O)CCF; 90.8
C-O: CC[C]=O + [O]C(=O)CCF; 91.0
C-O: CCC([O])=O + O=[C]CCF; 90.7
C-C: CCC(=O)O[C]=O + [CH2]CF; 89.9
C-C: [CH2]C(=O)OC(=O)CC + [CH2]F; 87.4
C-F: [CH2]CC(=O)OC(=O)CC + [F] (fluorine atom); 112.3
C-H: [CH2]CC(=O)OC(=O)CCF + [H] (hydrogen atom); 102.3
C-H: C[CH]C(=O)OC(=O)CCF + [H] (hydrogen atom); 92.5
C-H: CCC(=O)OC(=O)[CH]CF + [H] (hydrogen atom); 95.3
C-H: CCC(=O)OC(=O)C[CH]F + [H] (hydrogen atom); 100.8

CCCNC(=O)C(CSC)[N+](=O)[O-]:

C-C: [CH3] (methyl radical) + [CH2]CNC(=O)C(CSC)[N+](=O)[O-]; 90.4
C-C: [CH2]C (ethyl radical) + [CH2]NC(=O)C(CSC)[N+](=O)[O-]; 83.5
C-N: [CH2]CC + CSCC(C([NH])=O)[N+](=O)[O-]; 100.2
C-N: CCC[NH] + CSCC([C]=O)[N+](=O)[O-]; 100.7
C-C: CCCN[C]=O + CSC[CH][N+](=O)[O-]; 81.3
C-C: CCCNC(=O)[CH][N+](=O)[O-] + [CH2]SC; 78.5
C-S: [CH2]C(C(=O)NCCC)[N+](=O)[O-] + C[S]; 73.5
C-S: CCCNC(=O)C(C[S])[N+](=O)[O-] + [CH3] (methyl radical); 74.4
C-H: [CH2]CCNC(=O)C(CSC)[N+](=O)[O-] + [H] (hydrogen atom); 101.8
C-H: C[CH]CNC(=O)C(CSC)[N+](=O)[O-] + [H] (hydrogen atom); 99.8
C-H: CC[CH]NC(=O)C(CSC)[N+](=O)[O-] + [H] (hydrogen atom); 93.7
N-H: CCC[N]C(=O)C(CSC)[N+](=O)[O-] + [H] (hydrogen atom); 110.2
C-H: CCCNC(=O)[C](CSC)[N+](=O)[O-] + [H] (hydrogen atom); 95.6
C-H: CCCNC(=O)C([CH]SC)[N+](=O)[O-] + [H] (hydrogen atom); 92.7
C-H: [CH2]SCC(C(=O)NCCC)[N+](=O)[O-] + [H] (hydrogen atom); 93.9